Conformers, calculated (isolated molecules, atoms numbered as in the SMILES, hydrogens last, ±0.1 kcal/mol):

N#Cc1ccc(Cc2cccc(CCO)c2)cc1:

conformer	shape	ΔE (kcal/mol)
1	C5-C6-C7-C8 59°; C6-C7-C8-C9 -110°; C11-C12-C13-C14 84°; C12-C13-C14-O15 62°; C13-C14-O15-H30 -60°	0.00
2	C5-C6-C7-C8 -122°; C6-C7-C8-C9 -117°; C11-C12-C13-C14 -83°; C12-C13-C14-O15 -62°; C13-C14-O15-H30 59°	0.09
3	C5-C6-C7-C8 -63°; C6-C7-C8-C9 135°; C11-C12-C13-C14 -92°; C12-C13-C14-O15 62°; C13-C14-O15-H30 -59°	0.14
4	C5-C6-C7-C8 118°; C6-C7-C8-C9 -62°; C11-C12-C13-C14 -84°; C12-C13-C14-O15 -62°; C13-C14-O15-H30 60°	0.20
5	C5-C6-C7-C8 149°; C6-C7-C8-C9 -74°; C11-C12-C13-C14 -95°; C12-C13-C14-O15 61°; C13-C14-O15-H30 -59°	0.21

C=CO[C@H](/C=C/C#N)N(C)C:

conformer	shape	ΔE (kcal/mol)
1	C1-C2-O3-C4 13°; C2-O3-C4-C5 -87°; O3-C4-C5-C6 1°; O3-C4-N9-C10 60°	0.00
2	C1-C2-O3-C4 4°; C2-O3-C4-C5 -79°; O3-C4-C5-C6 -153°; O3-C4-N9-C10 -73°	0.75
3	C1-C2-O3-C4 177°; C2-O3-C4-C5 -118°; O3-C4-C5-C6 8°; O3-C4-N9-C10 -66°	1.10
4	C1-C2-O3-C4 175°; C2-O3-C4-C5 -171°; O3-C4-C5-C6 -1°; O3-C4-N9-C10 -163°	2.22
5	C1-C2-O3-C4 -7°; C2-O3-C4-C5 -161°; O3-C4-C5-C6 138°; O3-C4-N9-C10 66°	2.59

CC(C)(C)Cc1ccc(NS(=O)(=O)c2ccco2)cc1:

conformer	shape	ΔE (kcal/mol)
1	C1-C2-C5-C6 180°; C2-C5-C6-C7 -90°; C8-C9-N10-S11 66°; C9-N10-S11-O12 -62°; N10-S11-C14-C15 -110°	0.00
2	C1-C2-C5-C6 179°; C2-C5-C6-C7 89°; C8-C9-N10-S11 113°; C9-N10-S11-O12 -169°; N10-S11-C14-C15 112°	0.28
3	C1-C2-C5-C6 61°; C2-C5-C6-C7 -88°; C8-C9-N10-S11 -61°; C9-N10-S11-O12 59°; N10-S11-C14-C15 113°	0.29

N#Cc1ccc(C[C@H](S)N=O)cc1:

conformer	shape	ΔE (kcal/mol)
1	C5-C6-C7-C8 -92°; C6-C7-C8-S9 -179°; C7-C8-S9-H19 176°; C7-C8-N10-O11 -137°	0.00
2	C5-C6-C7-C8 -94°; C6-C7-C8-S9 59°; C7-C8-S9-H19 -69°; C7-C8-N10-O11 115°	0.10
3	C5-C6-C7-C8 -77°; C6-C7-C8-S9 -69°; C7-C8-S9-H19 175°; C7-C8-N10-O11 -135°	0.49
4	C5-C6-C7-C8 -99°; C6-C7-C8-S9 53°; C7-C8-S9-H19 -53°; C7-C8-N10-O11 -128°	0.60
5	C5-C6-C7-C8 98°; C6-C7-C8-S9 -67°; C7-C8-S9-H19 -73°; C7-C8-N10-O11 106°	0.84

Cc1ccc([C@H](O)/C=C/C(=O)C2CC2)cc1:

conformer	shape	ΔE (kcal/mol)
1	C4-C5-C6-O7 -118°; C5-C6-O7-H23 46°; C5-C6-C8-C9 121°; C8-C9-C10-O11 2°; C9-C10-C12-C13 147°	0.00
2	C4-C5-C6-O7 57°; C5-C6-O7-H23 48°; C5-C6-C8-C9 120°; C8-C9-C10-O11 1°; C9-C10-C12-C13 144°	0.02
3	C4-C5-C6-O7 -136°; C5-C6-O7-H23 55°; C5-C6-C8-C9 -13°; C8-C9-C10-O11 7°; C9-C10-C12-C13 148°	1.08
4	C4-C5-C6-O7 -140°; C5-C6-O7-H23 56°; C5-C6-C8-C9 -10°; C8-C9-C10-O11 8°; C9-C10-C12-C13 -146°	1.10
5	C4-C5-C6-O7 -96°; C5-C6-O7-H23 -10°; C5-C6-C8-C9 123°; C8-C9-C10-O11 4°; C9-C10-C12-C13 -34°	2.23

Cc1ccc([C@H](O)/C=C\C(=O)C2CC2)cc1:

conformer	shape	ΔE (kcal/mol)
1	C4-C5-C6-O7 10°; C5-C6-O7-H23 168°; C5-C6-C8-C9 -165°; C8-C9-C10-O11 -21°; C9-C10-C12-C13 -146°; hydrogen bond O7-H···O11 1.95 Å	0.00
2	C4-C5-C6-O7 -143°; C5-C6-O7-H23 55°; C5-C6-C8-C9 -97°; C8-C9-C10-O11 13°; C9-C10-C12-C13 -146°	0.96
3	C4-C5-C6-O7 -138°; C5-C6-O7-H23 54°; C5-C6-C8-C9 -95°; C8-C9-C10-O11 13°; C9-C10-C12-C13 150°	0.98
4	C4-C5-C6-O7 -156°; C5-C6-O7-H23 174°; C5-C6-C8-C9 -106°; C8-C9-C10-O11 18°; C9-C10-C12-C13 -145°	1.61
5	C4-C5-C6-O7 -164°; C5-C6-O7-H23 169°; C5-C6-C8-C9 -163°; C8-C9-C10-O11 -24°; C9-C10-C12-C13 37°; hydrogen bond O7-H···O11 1.98 Å	1.76